Isomers, computed (isolated molecules, 298.15 K):

**C7H13N (±0.008 eV)**

{"isomer": "C=C(C)/C=C\\CCN", "relative_enthalpy_ev": 0.193}
{"isomer": "C=C(C)/C=C/CCN", "relative_enthalpy_ev": 0.000}

**C9H12N8O2 (±0.04 eV)**

{"isomer": "CC(=O)Nc1cnnn1C(=O)Nc1c[nH]nc1CN", "relative_enthalpy_ev": 0.000}
{"isomer": "CN(C)c1cc(OCC(=O)Nc2cnn[nH]2)nnn1", "relative_enthalpy_ev": 2.357}
{"isomer": "CCO[C@H](c1cnnnc1/C=N/O)n1nnc(C)n1", "relative_enthalpy_ev": 4.660}
{"isomer": "Cc1c([N+](=O)[O-])nnc(NCc2ncc[nH]2)c1NN", "relative_enthalpy_ev": 4.108}
{"isomer": "COC(=O)CN(C)c1nn[nH]c1/N=N/c1cc[nH]n1", "relative_enthalpy_ev": 2.573}